## Tautomeric equilibria, calculated (isolated molecules, 298.15 K, machine-learned potential, ±0.5 kcal/mol)

tautomer A,tautomer B,ΔH (A to B) (kcal/mol),ΔG (A to B) (kcal/mol)
COC(O)=CNC(O)=NCC#N,COC(=O)CNC(=O)NCC#N,-40.0,-40.7
COC(=O)CNC(O)=NCC#N,COC(=O)CNC(=O)NCC#N,-15.7,-16.3
COC(O)=CNC(=O)NCC#N,COC(=O)CNC(=O)NCC#N,-23.8,-24.3
COC(O)=CN=C(O)NCC#N,COC(=O)CNC(=O)NCC#N,-37.0,-38.0